Isomers of C8H15NO3 (computed, isolated molecules, 298.15 K, machine-learned potential, ±0.5 kcal/mol):

isomer                 ΔH relative to the lowest isomer listed (kcal/mol)
COCC(CCC#N)(OC)OC      16.7
COC(CCO)(CCC#N)OC      5.8
COC(CC1CC1)(OC)C(N)=O  5.5
C=CCCC(OC)(OC)C(N)=O   0.0